**Calculated vibrations (isolated molecules, harmonic)**

N#CCCOC(=O)OC[N+](=O)[O-], C5H6N2O5

Frequencies (harmonic, cm-1): 32, 47, 59, 69, 105, 121, 169, 265, 322, 342, 362, 378, 449, 517, 572, 630, 695, 732, 790, 804, 918, 934, 959, 1055, 1074, 1106, 1117, 1210, 1269, 1300, 1310, 1326, 1348, 1387, 1416, 1439, 1478, 1484, 1507, 1643, 1826, 2303, 3076, 3104, 3127, 3128, 3172, 3212
Zero-point energy: 79.6 kcal/mol
Entropy at 298.15 K (vibrations below 60 cm^-1 counted as 60): 458.2 J/(mol K)
Rotational constants (GHz): 2.238, 0.420, 0.383

CC#C[C@H]1C(=O)N[C@H]1N(C)C, C8H12N2O

Frequencies (harmonic, cm-1): 16, 46, 63, 88, 102, 190, 205, 242, 246, 272, 310, 371, 385, 411, 415, 496, 526, 553, 682, 732, 811, 897, 915, 963, 1012, 1055, 1058, 1076, 1098, 1124, 1141, 1182, 1194, 1204, 1246, 1295, 1339, 1354, 1390, 1420, 1429, 1442, 1475, 1490, 1491, 1492, 1505, 1516, 1533, 1863, 2317, 2985, 3020, 3047, 3053, 3071, 3076, 3091, 3118, 3119, 3125, 3138, 3620
Zero-point energy: 120.3 kcal/mol
Entropy at 298.15 K (vibrations below 60 cm^-1 counted as 60): 461.9 J/(mol K)
Rotational constants (GHz): 1.199, 0.978, 0.637